Conformers of C1N[C@H]2CC[C@H]3SCC[C@H]3[C@@H]2O1 (computed, gas phase, atoms numbered as in the SMILES, hydrogens last, from a machine-learned potential, ±0.1 kcal/mol)

conformer: shape | ΔE (kcal/mol)
- 1: N2 on C3 equatorial; S7 on C6 axial; C9 on C10 equatorial; O12 on C11 equatorial | 0.00
- 2: N2 on C3 equatorial; S7 on C6 axial; C9 on C10 equatorial; O12 on C11 equatorial | 1.70
- 3: differs in other angles | 3.29
- 4: differs in other angles | 4.81
- 5: differs in other angles | 6.22